## Bonds broken and formed (computed, gas phase, 298.15 K, bond dissociation enthalpies in kJ/mol, ±2 kJ/mol)

CCC(=O)OCN + CCl → CC(=O)OCN + CCCl: ΔH -8.1 kJ/mol
  broken: C-C in CCC(=O)OCN 384.9, C-Cl in CCl 349.7
  formed: C-C in CC(=O)OCN 388.5, C-Cl in CCCl 354.2